House of single atoms of H and Li, H8Li8, computed:

Start (Å):
H (-3.42, -0.05, -0.08); Li (-1.85, 0.06, -0.15); H (-0.24, -0.00, -0.07); Li (1.31, -0.05, -0.06); H (2.82, -0.02, -0.06); Li (3.31, 1.15, -0.06); H (3.30, 2.74, -0.02); Li (3.28, 4.33, 0.05); H (2.42, 5.43, 0.03); Li (1.25, 6.54, -0.10); H (0.08, 7.60, 0.17); Li (-1.06, 6.76, -0.06); H (-1.95, 5.73, 0.08); Li (-3.10, 4.62, -0.06); H (-3.40, 3.23, -0.02); Li (-3.34, 1.48, 0.07)

Relaxed: H8Li8
Energy released: 300 kJ/mol, ±2%

Heated to 2200 K, 1.5 ps at each temperature: H6Li7, HLi and H


Snake of single atoms of C, Cl and Mg, CCl6Mg4:

Start (Å):
Mg (0.04, 0.09, 0.01); Cl (2.46, 2.51, -0.04); Cl (3.81, 1.39, -0.05); Mg (4.94, -0.26, -0.06); Cl (5.93, -1.84, -0.01); Mg (7.61, -2.55, -0.05); Mg (8.70, -1.04, 0.11); Cl (9.86, 0.57, 0.13); C (10.99, 2.02, -0.05); Cl (12.57, 2.26, 0.05); Cl (13.78, 0.79, -0.09)

Relaxed: Mg2Cl3, Mg2Cl and CCl2
Energy released: 2225 kJ/mol, ±2%

Relaxed positions (Å):
Mg (3.57, 1.45, 0.25); Cl (2.30, 3.23, 0.35); Cl (5.91, 1.72, 0.02); Mg (2.88, -1.33, 0.35); Cl (3.86, -3.52, 0.28); Mg (6.06, -2.59, 0.19); Mg (7.41, -0.08, 0.19); Cl (9.56, 0.41, 0.36); C (11.97, 2.78, -0.84); Cl (12.68, 1.60, -0.17); Cl (14.48, 0.28, -1.05)

Heated to 2200 K, 1.5 ps at each temperature: CCl6Mg4


Star of single atoms of Cl, Na and O, Na7Cl7O7:

Start (Å):
O 0.07 8.30 0.10
Cl -0.75 6.04 -0.04
Na -1.43 3.72 -0.11
Na -2.22 1.47 0.01
Cl -3.04 -0.76 -0.04
O -3.73 -3.10 -0.09
Cl -4.51 -5.40 -0.05
Na -2.26 -4.79 0.08
O -0.27 -3.37 -0.10
Cl 1.70 -1.96 0.12
Na 3.75 -0.61 -0.06
O 5.56 0.89 0.07
O 7.58 2.28 0.08
Na 3.65 2.60 0.04
Na 1.18 2.58 -0.03
Cl -3.64 2.65 0.02
O -6.06 2.64 -0.10
O -5.59 0.84 0.00
Cl 2.30 -4.75 -0.05
Cl 4.16 -6.22 -0.01
Na 3.71 -3.02 -0.00

Relaxed: Na7Cl7O7
Energy released: 673 kcal/mol, ±2%

Relaxed positions (Å):
O (2.32, 5.80, -0.92); Cl (0.57, 4.19, 0.21); Na (-1.73, 3.39, -0.68); Na (-1.14, -1.44, -0.10); Cl (-4.33, -2.46, 1.71); O (-2.94, -2.80, 0.99); Cl (-3.29, -2.23, -1.56); Na (-2.26, -4.36, -0.75); O (-0.21, -3.64, -0.27); Cl (1.28, -0.71, 1.09); Na (3.94, -0.25, 0.59); O (3.42, 1.91, -0.20); O (4.00, 2.03, 1.02); Na (3.18, 4.05, 0.51); Na (1.12, 1.48, -0.31); Cl (-1.20, 1.03, -1.35); O (-4.22, 2.65, -0.32); O (-4.53, 1.49, -0.45); Cl (-0.17, -4.57, 1.15); Cl (4.41, -2.49, -0.47); Na (1.96, -3.03, -0.07)

Heated to 2200 K, 1.5 ps at each temperature: Na7Cl6O2, 2 O2 and ClO